Reaction enthalpies from bond strengths, computed (isolated molecules, 298.15 K, bond dissociation enthalpies in kcal/mol, ±0.5 kcal/mol):

OCC1CNCCO1 + ammonia (N) → NC1CNCCO1 + methanol (CO)
Broken: C-C in OCC1CNCCO1 87.4, N-H in ammonia (N) 107.2
Formed: C-N in NC1CNCCO1 91.3, C-H in methanol (CO) 96.0
ΔH = 194.6 - 187.3 = 7.3 kcal/mol